## Vibrations (calculated, isolated molecules, harmonic)

### N#C/C=C/OCS, C4H5NOS

Vibrational wavenumbers, cm⁻¹: 79, 129, 167, 207, 235, 311, 396, 512, 520, 611, 721, 791, 828, 956, 974, 1046, 1083, 1213, 1294, 1318, 1357, 1371, 1489, 1681, 2277, 2715, 3072, 3171, 3218, 3228
Zero-point energy: 221.1 kJ/mol
Entropy at 298.15 K (vibrations below 60 cm^-1 counted as 60): 365.0 J/(mol K)
Rotational constants (GHz): 5.067, 1.025, 0.892

### N#C/C=C\OC[SiH3], C4H7NOSi

Vibrational wavenumbers, cm⁻¹: 73, 86, 111, 161, 182, 262, 346, 461, 532, 578, 594, 744, 745, 842, 882, 910, 935, 958, 960, 974, 980, 1166, 1250, 1313, 1366, 1438, 1475, 1675, 2266, 2269, 2274, 2277, 3040, 3096, 3200, 3217
Zero-point energy: 261.0 kJ/mol
Entropy at 298.15 K (vibrations below 60 cm^-1 counted as 60): 383.1 J/(mol K)
Rotational constants (GHz): 3.955, 1.168, 0.916

### N#CC/C=C/OCC(N)=O, C6H8N2O2

Vibrational wavenumbers, cm⁻¹: 39, 47, 90, 110, 144, 214, 255, 289, 314, 328, 358, 482, 517, 541, 581, 678, 716, 787, 884, 909, 959, 977, 1026, 1046, 1070, 1108, 1241, 1244, 1262, 1311, 1349, 1376, 1391, 1426, 1483, 1494, 1616, 1719, 1778, 2302, 3040, 3051, 3086, 3091, 3208, 3210, 3610, 3752
Zero-point energy: 367.9 kJ/mol
Entropy at 298.15 K (vibrations below 60 cm^-1 counted as 60): 429.8 J/(mol K)
Rotational constants (GHz): 4.569, 0.477, 0.434